Bond strengths, computed (isolated molecules, 298.15 K, ±0.02 eV):

C#Cc1c[nH]c2cc(-c3ccccc3)ccc12:

| bond | radicals formed | bond dissociation enthalpy (eV) |
| --- | --- | --- |
| C-C | [C]#C + [c]1c[nH]c2cc(-c3ccccc3)ccc12 | 6.430 |
| C-H | [C]#Cc1c[nH]c2cc(-c3ccccc3)ccc12 + [H] | 5.391 |
| C-H | C#Cc1[c][nH]c2cc(-c3ccccc3)ccc12 + [H] | 5.208 |
| C-C | C#Cc1c[nH]c2c[c]ccc12 + [c]1ccccc1 | 5.131 |
| C-H | C#Cc1c[nH]c2cc(-c3ccccc3)c[c]c12 + [H] | 4.943 |
| C-H | C#Cc1c[nH]c2[c]c(-c3ccccc3)ccc12 + [H] | 4.929 |
| C-H | C#Cc1c[nH]c2cc(-c3cc[c]cc3)ccc12 + [H] | 4.896 |
| C-H | C#Cc1c[nH]c2cc(-c3ccccc3)[c]cc12 + [H] | 4.896 |
| C-H | C#Cc1c[nH]c2cc(-c3c[c]ccc3)ccc12 + [H] | 4.878 |
| C-H | C#Cc1c[nH]c2cc(-c3[c]cccc3)ccc12 + [H] | 4.877 |
| N-H | C#CC1=C[N]c2cc(-c3ccccc3)ccc21 + [H] | 3.815 |

C#Cc1nccc(F)n1:

| bond | radicals formed | bond dissociation enthalpy (eV) |
| --- | --- | --- |
| C-H | [C]#Cc1nccc(F)n1 + [H] | 5.818 |
| C-C | [C]#C + Fc1ccn[c]n1 | 5.784 |
| C-F | C#Cc1n[c]ccn1 + [F] | 5.457 |
| C-H | C#Cc1nc[c]c(F)n1 + [H] | 5.062 |
| C-H | C#Cc1n[c]cc(F)n1 + [H] | 4.698 |

CCNC(=O)COC(C)=O:

| bond | radicals formed | bond dissociation enthalpy (eV) |
| --- | --- | --- |
| N-H | CC[N]C(=O)COC(C)=O + [H] | 4.672 |
| C-H | [CH2]CNC(=O)COC(C)=O + [H] | 4.433 |
| C-H | [CH2]C(=O)OCC(=O)NCC + [H] | 4.277 |
| C-N | CC[NH] + CC(=O)OC[C]=O | 4.254 |
| C-O | CCNC(=O)C[O] + C[C]=O | 4.242 |
| C-N | [CH2]C + CC(=O)OCC([NH])=O | 4.210 |
| C-C | CCNC(=O)CO[C]=O + [CH3] | 4.103 |
| C-H | CCNC(=O)[CH]OC(C)=O + [H] | 4.035 |
| C-H | C[CH]NC(=O)COC(C)=O + [H] | 4.032 |
| C-C | CCN[C]=O + [CH2]OC(C)=O | 3.744 |
| C-O | [CH2]C(=O)NCC + CC([O])=O | 3.664 |
| C-C | [CH3] + [CH2]NC(=O)COC(C)=O | 3.625 |